Computed positions (bohr), a relaxed molecule. Atoms in the order of the SMILES, hydrogens last

atom x y z
C1 7.998 4.329 1.938
O2 7.304 1.719 1.996
C3 4.886 1.264 1.335
O4 3.435 2.925 0.741
C5 4.361 -1.463 1.464
C6 2.123 -2.546 0.909
C7 -0.168 -1.316 0.088
C8 -2.263 -2.691 -0.389
C9 -4.643 -1.684 -1.214
C10 -6.888 -2.834 -1.760
C11 -8.596 -0.879 -2.488
C12 -7.262 1.307 -2.331
O13 -4.859 0.859 -1.560
H14 9.954 4.394 2.543
H15 6.805 5.414 3.212
H16 7.800 5.081 0.037
H17 5.925 -2.632 2.059
H18 2.017 -4.585 1.093
H19 -0.174 0.710 -0.136
H20 -2.222 -4.726 -0.149
H21 -7.256 -4.831 -1.649
H22 -10.538 -1.067 -3.048
H23 -7.733 3.249 -2.689

Bonds of each atom but hydrogen, with their lengths:
C1: O2 2.701, H14 2.048, H15 2.055, H16 2.054
O2: C1 2.701, C3 2.548
C3: O2 2.548, O4 2.284, C5 2.780
O4: C3 2.284
C5: C3 2.780, C6 2.547, H17 2.041
C6: C5 2.547, C7 2.727, H18 2.050
C7: C6 2.727, C8 2.551, H19 2.038
C8: C7 2.551, C9 2.713, H20 2.050
C9: C8 2.713, C10 2.581, O13 2.576
C10: C9 2.581, C11 2.696, H21 2.034
C11: C10 2.696, C12 2.566, H22 2.030
C12: C11 2.566, O13 2.563, H23 2.030
O13: C9 2.576, C12 2.563

Double bonds: C3=O4, C5=C6, C7=C8
Aromatic bonds: C9:C10, C9:O13, C10:C11, C11:C12, C12:O13

SMILES: COC(=O)/C=C\C=C\c1ccco1